Conformers of CCNC(=O)[C@H](N)[S@@](C)=O (calculated, isolated molecules, atoms numbered as in the SMILES, hydrogens last, from a machine-learned potential, ±0.004 eV):

{"conformer": "1", "shape": "C1-C2-N3-C4 81°; C2-N3-C4-O5 7°; N3-C4-C6-N7 175°; C4-C6-N7-H18 1°; C4-C6-S8-C9 -176°; hydrogen bond N3-H···O10 1.99 Å; hydrogen bond N7-H···O5 2.09 Å", "energy_above_the_lowest_ev": 0.000}
{"conformer": "2", "shape": "C1-C2-N3-C4 -81°; C2-N3-C4-O5 3°; N3-C4-C6-N7 172°; C4-C6-N7-H18 123°; C4-C6-S8-C9 -176°; hydrogen bond N3-H···O10 1.99 Å; hydrogen bond N7-H···O5 2.08 Å", "energy_above_the_lowest_ev": 0.013}
{"conformer": "3", "shape": "C1-C2-N3-C4 -165°; C2-N3-C4-O5 5°; N3-C4-C6-N7 175°; C4-C6-N7-H18 120°; C4-C6-S8-C9 -176°; hydrogen bond N3-H···O10 1.99 Å; hydrogen bond N7-H···O5 2.09 Å", "energy_above_the_lowest_ev": 0.023}
{"conformer": "4", "shape": "C1-C2-N3-C4 -82°; C2-N3-C4-O5 -2°; N3-C4-C6-N7 2°; C4-C6-N7-H18 100°; C4-C6-S8-C9 50°; hydrogen bond N3-H···N7 2.17 Å; hydrogen bond N7-H···O10 2.06 Å", "energy_above_the_lowest_ev": 0.074}
{"conformer": "5", "shape": "C1-C2-N3-C4 -148°; C2-N3-C4-O5 0°; N3-C4-C6-N7 3°; C4-C6-N7-H18 104°; C4-C6-S8-C9 48°; hydrogen bond N3-H···N7 2.16 Å; hydrogen bond N7-H···O10 2.04 Å", "energy_above_the_lowest_ev": 0.101}